**Computed conformers (isolated molecules, atoms numbered as in the SMILES, hydrogens last, machine-learned potential, ±0.1 kcal/mol)**

CC[Si@@](CC(=O)Nc1nncs1)(c1noc(B(O)O)n1)[C@@H](O)F:

| conformer | shape | energy above the lowest (kcal/mol) |
| --- | --- | --- |
| 1 | C1-C2-Si3-C4 -55°; C2-Si3-C4-C5 -157°; Si3-C4-C5-O6 106°; C4-C5-N7-C8 162°; C5-N7-C8-N9 -160°; hydrogen bond N7-H···N20 1.96 Å; hydrogen bond O18-H···N9 1.94 Å; hydrogen bond O22-H···N20 2.17 Å | 0.00 |
| 2 | C1-C2-Si3-C4 -171°; C2-Si3-C4-C5 163°; Si3-C4-C5-O6 85°; C4-C5-N7-C8 160°; C5-N7-C8-N9 -162° | 4.37 |
| 3 | C1-C2-Si3-C4 -169°; C2-Si3-C4-C5 -54°; Si3-C4-C5-O6 -26°; C4-C5-N7-C8 179°; C5-N7-C8-N9 -178°; hydrogen bond O22-H···N14 2.07 Å | 6.19 |
| 4 | C1-C2-Si3-C4 -163°; C2-Si3-C4-C5 66°; Si3-C4-C5-O6 -88°; C4-C5-N7-C8 -163°; C5-N7-C8-N9 163°; hydrogen bond O22-H···N14 2.04 Å | 6.57 |
| 5 | C1-C2-Si3-C4 -56°; C2-Si3-C4-C5 177°; Si3-C4-C5-O6 84°; C4-C5-N7-C8 163°; C5-N7-C8-N9 -163° | 8.68 |

CC[Si@@](CC(=O)Nc1nncs1)(c1noc(B(O)O)n1)[C@H](O)F:

| conformer | shape | energy above the lowest (kcal/mol) |
| --- | --- | --- |
| 1 | C1-C2-Si3-C4 54°; C2-Si3-C4-C5 138°; Si3-C4-C5-O6 -121°; C4-C5-N7-C8 -169°; C5-N7-C8-N9 163°; hydrogen bond O18-H···N9 2.03 Å; hydrogen bond O22-H···N20 1.96 Å | 0.00 |
| 2 | C1-C2-Si3-C4 -54°; C2-Si3-C4-C5 -52°; Si3-C4-C5-O6 98°; C4-C5-N7-C8 177°; C5-N7-C8-N9 -179°; hydrogen bond N7-H···O22 2.13 Å | 2.65 |
| 3 | C1-C2-Si3-C4 66°; C2-Si3-C4-C5 -65°; Si3-C4-C5-O6 99°; C4-C5-N7-C8 176°; C5-N7-C8-N9 -178°; hydrogen bond O22-H···N20 1.99 Å | 3.15 |
| 4 | C1-C2-Si3-C4 -77°; C2-Si3-C4-C5 27°; Si3-C4-C5-O6 77°; C4-C5-N7-C8 176°; C5-N7-C8-N9 180°; hydrogen bond O22-H···N20 2.01 Å | 6.87 |
| 5 | C1-C2-Si3-C4 53°; C2-Si3-C4-C5 54°; Si3-C4-C5-O6 -83°; C4-C5-N7-C8 -3°; C5-N7-C8-N9 -134°; hydrogen bond O18-H···N10 2.09 Å | 8.52 |

CC[Si@@](CF)(CP(C)C)[C@@H](C)O/N=C(\OC(F)(F)F)c1nnns1:

| conformer | shape | energy above the lowest (kcal/mol) |
| --- | --- | --- |
| 1 | C1-C2-Si3-C4 174°; C2-Si3-C4-F5 -56°; C2-Si3-C6-P7 -73°; Si3-C6-P7-C8 -86°; C2-Si3-C10-C11 52° | 0.00 |
| 2 | C1-C2-Si3-C4 175°; C2-Si3-C4-F5 44°; C2-Si3-C6-P7 177°; Si3-C6-P7-C8 -96°; C2-Si3-C10-C11 56° | 0.28 |
| 3 | C1-C2-Si3-C4 -179°; C2-Si3-C4-F5 42°; C2-Si3-C6-P7 -54°; Si3-C6-P7-C8 -80°; C2-Si3-C10-C11 45° | 0.60 |
| 4 | C1-C2-Si3-C4 -65°; C2-Si3-C4-F5 -56°; C2-Si3-C6-P7 70°; Si3-C6-P7-C8 -79°; C2-Si3-C10-C11 -162° | 0.63 |
| 5 | C1-C2-Si3-C4 -66°; C2-Si3-C4-F5 -64°; C2-Si3-C6-P7 47°; Si3-C6-P7-C8 -175°; C2-Si3-C10-C11 -167° | 0.92 |

CC[Si@@](c1cccc(C(=O)O)c1)([C@@H](/C=N\O)OC)[C@@H](OC)C(F)F:

| conformer | shape | energy above the lowest (kcal/mol) |
| --- | --- | --- |
| 1 | C1-C2-Si3-C4 59°; C2-Si3-C4-C5 31°; C7-C8-C9-O10 -178°; C8-C9-O11-H33 -180°; C2-Si3-C13-C14 -60° | 0.00 |
| 2 | C1-C2-Si3-C4 -65°; C2-Si3-C4-C5 165°; C7-C8-C9-O10 -1°; C8-C9-O11-H33 180°; C2-Si3-C13-C14 -93° | 2.96 |
| 3 | C1-C2-Si3-C4 179°; C2-Si3-C4-C5 -27°; C7-C8-C9-O10 -1°; C8-C9-O11-H33 179°; C2-Si3-C13-C14 -42° | 3.15 |
| 4 | C1-C2-Si3-C4 67°; C2-Si3-C4-C5 -173°; C7-C8-C9-O10 0°; C8-C9-O11-H33 180°; C2-Si3-C13-C14 51° | 4.62 |
| 5 | C1-C2-Si3-C4 172°; C2-Si3-C4-C5 -131°; C7-C8-C9-O10 180°; C8-C9-O11-H33 -180°; C2-Si3-C13-C14 -60° | 4.68 |